Vibrations, calculated (isolated molecules, harmonic):

C[C@]12CCN([C@H](CCl)c3nnns3)[C@@]1(B(O)O)NC2, C9H15BClN5O2S:

Harmonic vibrations (cm^-1): 28, 37, 54, 61, 70, 88, 92, 128, 156, 184, 216, 219, 226, 252, 265, 275, 301, 349, 350, 405, 412, 442, 546, 551, 574, 582, 585, 622, 648, 657, 683, 691, 701, 730, 758, 787, 803, 851, 910, 924, 929, 949, 969, 987, 1007, 1014, 1024, 1031, 1037, 1052, 1056, 1064, 1079, 1121, 1148, 1162, 1173, 1198, 1219, 1229, 1258, 1274, 1275, 1286, 1303, 1322, 1357, 1367, 1372, 1391, 1408, 1417, 1434, 1452, 1473, 1487, 1498, 1501, 1507, 1516, 1526, 3004, 3024, 3034, 3050, 3058, 3086, 3100, 3104, 3107, 3109, 3119, 3185, 3531, 3777, 3849
Zero-point energy: 695 kJ/mol
Entropy at 298.15 K (vibrations below 60 cm^-1 counted as 60): 582.4 J/(mol K)
Rotational constants (GHz): 0.478, 0.230, 0.215

C[C@]12CCN([C@@H](CCl)c3nnns3)[C@@]1(B(O)O)NC2, C9H15BClN5O2S:

Harmonic vibrations (cm^-1): 20, 41, 58, 66, 82, 84, 98, 126, 156, 165, 208, 224, 234, 245, 259, 280, 306, 349, 355, 398, 402, 461, 537, 552, 577, 580, 599, 631, 637, 658, 679, 691, 712, 721, 760, 780, 822, 861, 898, 920, 935, 941, 953, 974, 1010, 1018, 1024, 1030, 1041, 1047, 1054, 1072, 1078, 1122, 1141, 1164, 1173, 1197, 1229, 1247, 1268, 1270, 1279, 1286, 1299, 1322, 1358, 1363, 1370, 1383, 1411, 1416, 1439, 1442, 1456, 1486, 1488, 1502, 1507, 1512, 1520, 3023, 3024, 3034, 3050, 3052, 3085, 3098, 3100, 3104, 3107, 3109, 3172, 3528, 3753, 3847
Zero-point energy: 695 kJ/mol
Entropy at 298.15 K (vibrations below 60 cm^-1 counted as 60): 580.3 J/(mol K)
Rotational constants (GHz): 0.402, 0.284, 0.231

C[C@]12CCN[C@H](C(=O)N[C@H]3COO[C@H]3Cl)N[C@@H]1CCCCO2, C14H24ClN3O4:

Harmonic vibrations (cm^-1): 7, 27, 45, 57, 72, 81, 103, 122, 168, 173, 176, 191, 199, 214, 226, 254, 283, 290, 312, 339, 343, 369, 385, 404, 420, 459, 465, 492, 513, 524, 536, 570, 608, 632, 653, 675, 693, 727, 750, 780, 792, 808, 826, 838, 851, 855, 890, 906, 937, 949, 964, 970, 986, 1011, 1018, 1032, 1055, 1064, 1081, 1088, 1113, 1122, 1126, 1135, 1138, 1161, 1168, 1183, 1192, 1200, 1202, 1220, 1234, 1236, 1258, 1262, 1284, 1293, 1294, 1312, 1317, 1325, 1337, 1342, 1352, 1359, 1383, 1390, 1393, 1401, 1405, 1408, 1409, 1414, 1424, 1475, 1479, 1489, 1490, 1499, 1502, 1511, 1514, 1517, 1518, 1518, 1561, 1745, 2918, 2940, 3018, 3024, 3029, 3030, 3040, 3041, 3044, 3058, 3070, 3073, 3078, 3085, 3094, 3097, 3107, 3127, 3132, 3149, 3161, 3502, 3529, 3562
Zero-point energy: 1033 kJ/mol
Entropy at 298.15 K (vibrations below 60 cm^-1 counted as 60): 625.3 J/(mol K)
Rotational constants (GHz): 0.649, 0.107, 0.101

C[C@]12CCN[C@H](C(=O)N[C@@H]3COO[C@H]3Cl)N[C@@H]1CCCCO2, C14H24ClN3O4:

Harmonic vibrations (cm^-1): 17, 21, 42, 62, 69, 95, 99, 121, 162, 164, 190, 193, 231, 237, 249, 284, 292, 299, 319, 337, 348, 360, 369, 389, 421, 438, 454, 498, 507, 516, 544, 579, 586, 619, 654, 707, 732, 741, 753, 755, 784, 820, 821, 842, 854, 862, 876, 913, 924, 936, 950, 970, 972, 984, 991, 1010, 1020, 1032, 1058, 1075, 1095, 1103, 1115, 1126, 1136, 1155, 1164, 1171, 1179, 1195, 1208, 1214, 1227, 1235, 1262, 1266, 1282, 1285, 1292, 1312, 1317, 1324, 1336, 1348, 1365, 1370, 1378, 1379, 1386, 1388, 1400, 1405, 1408, 1411, 1424, 1472, 1476, 1480, 1486, 1490, 1497, 1500, 1502, 1510, 1513, 1515, 1548, 1739, 2921, 2953, 3007, 3015, 3018, 3031, 3033, 3051, 3056, 3069, 3070, 3071, 3079, 3083, 3089, 3110, 3129, 3134, 3144, 3153, 3157, 3557, 3560, 3564
Zero-point energy: 1032 kJ/mol
Entropy at 298.15 K (vibrations below 60 cm^-1 counted as 60): 621.3 J/(mol K)
Rotational constants (GHz): 0.656, 0.112, 0.108

C[C@]12CCN[C@H](Cl)[C@@H]1CSCN2, C8H15ClN2S:

Harmonic vibrations (cm^-1): 102, 123, 131, 188, 239, 256, 288, 307, 328, 342, 364, 417, 433, 459, 502, 530, 558, 600, 658, 685, 720, 775, 781, 805, 845, 900, 922, 954, 966, 995, 1030, 1043, 1082, 1112, 1118, 1162, 1177, 1183, 1203, 1218, 1242, 1258, 1283, 1291, 1310, 1329, 1339, 1357, 1381, 1387, 1417, 1432, 1472, 1480, 1481, 1504, 1506, 1510, 1514, 1529, 3004, 3009, 3029, 3055, 3062, 3080, 3092, 3100, 3116, 3118, 3129, 3138, 3160, 3496, 3566
Zero-point energy: 614 kJ/mol
Entropy at 298.15 K (vibrations below 60 cm^-1 counted as 60): 430.3 J/(mol K)
Rotational constants (GHz): 1.114, 0.595, 0.484